Geometry and vibrations of OC(O)(O)CC(F)(F)F, C3H5F3O3, computed (isolated molecules, Å, at the energy minimum)

14
OC(O)(O)CC(F)(F)F C3H5F3O3
H -0.113 -2.567 -0.634
H -1.077 -0.111 1.369
H -1.295 -0.336 -2.072
H 1.406 -0.008 -1.256
H 0.616 -0.620 1.423
O -1.094 0.139 -1.260
O 0.982 -0.864 -1.153
F 1.366 1.631 0.074
C 0.315 1.401 0.892
F 0.709 1.744 2.124
C -0.252 -0.669 -0.520
C -0.117 -0.044 0.865
F -0.646 2.246 0.536
O -0.801 -1.942 -0.390

Frequencies (harmonic, cm-1): 51, 119, 149, 174, 297, 306, 321, 341, 390, 421, 526, 540, 544, 567, 633, 707, 848, 876, 928, 1034, 1065, 1141, 1159, 1201, 1279, 1319, 1351, 1373, 1396, 1470, 1477, 3104, 3165, 3816, 3834, 3842
Zero-point energy: 2.589 eV
Entropy at 298.15 K (vibrations below 60 cm^-1 counted as 60): 391.1 J/(mol K)
Rotational constants (GHz): 2.914, 1.092, 1.071